Bonds broken and formed, computed (gas phase, 298.15 K, bond dissociation enthalpies in kJ/mol, machine-learned potential, ±1.8 kJ/mol)

C=CC(F)F + F → FC(F)F + C=C: ΔH 11 kJ/mol
  broken: C-C in C=CC(F)F 437, F-H in F 570
  formed: C-F in FC(F)F 534, C-H in C=C 462